Computed reaction energies (isolated molecules, 298.15 K, ±0.7 kcal/mol)

{"reaction": "CC(=O)c1cccc(C(C)C)n1 + ClCl → CC(=O)c1cccc(C(C)CCl)n1 + Cl", "delta_h_kcal_per_mol": -29.0, "gibbs_energy_of_reaction_kcal_per_mol": -28.3, "log10_k": 20.7}
{"reaction": "CC(=O)c1cccc(C(C)C)n1 + ClCl → CC(=O)c1cccc(C(C)(C)Cl)n1 + Cl", "delta_h_kcal_per_mol": -30.7, "gibbs_energy_of_reaction_kcal_per_mol": -29.5, "log10_k": 21.6}
{"reaction": "CC(=O)c1cccc(C(C)C)n1 + O → CC(C)c1cccc(C(C)(O)O)n1", "delta_h_kcal_per_mol": -4.1, "gibbs_energy_of_reaction_kcal_per_mol": 7.8, "log10_k": -5.7}
{"reaction": "CC(=O)c1cccc(C(C)C)n1 + C → CC + CC(C)c1cccc(C=O)n1", "delta_h_kcal_per_mol": 9.9, "gibbs_energy_of_reaction_kcal_per_mol": 9.2, "log10_k": -6.8}
{"reaction": "CC(=O)c1cccc(C(C)C)n1 + C#N → CC(C)c1cccc(C(C)(O)C#N)n1", "delta_h_kcal_per_mol": -10.3, "gibbs_energy_of_reaction_kcal_per_mol": 1.6, "log10_k": -1.2}
{"reaction": "CC(=O)c1cccc(C(C)C)n1 + O[N+](=O)[O-] → CC(=O)c1ccc([N+](=O)[O-])c(C(C)C)n1 + O", "delta_h_kcal_per_mol": -25.1, "gibbs_energy_of_reaction_kcal_per_mol": -23.6, "log10_k": 17.3}
{"reaction": "CC(=O)c1cccc(C(C)C)n1 + CN → CN=C(C)c1cccc(C(C)C)n1 + O", "delta_h_kcal_per_mol": -1.0, "gibbs_energy_of_reaction_kcal_per_mol": 0.0, "log10_k": -0.0}
{"reaction": "CC(=O)c1cccc(C2CC2)n1 + [H][H] → CC(O)c1cccc(C2CC2)n1", "delta_h_kcal_per_mol": -14.3, "gibbs_energy_of_reaction_kcal_per_mol": -5.0, "log10_k": 3.7}
{"reaction": "CC(=O)c1cccc(C2CC2)n1 + ClCl → O=C(CCl)c1cccc(C2CC2)n1 + Cl", "delta_h_kcal_per_mol": -24.5, "gibbs_energy_of_reaction_kcal_per_mol": -23.9, "log10_k": 17.5}
{"reaction": "CC(=O)c1cccc(C2CC2)n1 + [H][H] → CC(=O)c1cccc(C(C)C)n1", "delta_h_kcal_per_mol": -35.6, "gibbs_energy_of_reaction_kcal_per_mol": -27.7, "log10_k": 20.3}
{"reaction": "CC(=O)c1cccc(C2CC2)n1 + O → CC(O)(O)c1cccc(C2CC2)n1", "delta_h_kcal_per_mol": -2.4, "gibbs_energy_of_reaction_kcal_per_mol": 9.5, "log10_k": -7.0}
{"reaction": "CC(=O)c1cccc(C2CC2)n1 + O[N+](=O)[O-] → CC(=O)c1ccc([N+](=O)[O-])c(C2CC2)n1 + O", "delta_h_kcal_per_mol": -24.8, "gibbs_energy_of_reaction_kcal_per_mol": -23.4, "log10_k": 17.1}
{"reaction": "CC(=O)c1cccc(C2CC2)n1 + ClCl → CC(=O)c1ccc(Cl)c(C2CC2)n1 + Cl", "delta_h_kcal_per_mol": -28.2, "gibbs_energy_of_reaction_kcal_per_mol": -27.6, "log10_k": 20.3}
{"reaction": "CC(=O)c1cccc(C2CC2)n1 + NO → CC(=NO)c1cccc(C2CC2)n1 + O", "delta_h_kcal_per_mol": -10.8, "gibbs_energy_of_reaction_kcal_per_mol": -9.3, "log10_k": 6.8}
{"reaction": "CC(=O)c1cccc(C2CC2)n1 + ClCl → CC(=O)c1cccc(C2CC2Cl)n1 + Cl", "delta_h_kcal_per_mol": -28.1, "gibbs_energy_of_reaction_kcal_per_mol": -27.5, "log10_k": 20.2}
{"reaction": "CC(=O)c1cccc(C=O)n1 + ClCl → CC(=O)c1ccc(Cl)c(C=O)n1 + Cl", "delta_h_kcal_per_mol": -24.1, "gibbs_energy_of_reaction_kcal_per_mol": -23.7, "log10_k": 17.4}
{"reaction": "CC(=O)c1cccc(C=O)n1 + NO → CC(=NO)c1cccc(C=O)n1 + O", "delta_h_kcal_per_mol": -11.3, "gibbs_energy_of_reaction_kcal_per_mol": -9.8, "log10_k": 7.2}
{"reaction": "CC(=O)c1cccc(C=O)n1 + CO → COC(C)(O)c1cccc(C=O)n1", "delta_h_kcal_per_mol": -9.0, "gibbs_energy_of_reaction_kcal_per_mol": 4.6, "log10_k": -3.4}
{"reaction": "CC(=O)c1cccc(C=O)n1 + CO → COC(O)c1cccc(C(C)=O)n1", "delta_h_kcal_per_mol": -11.1, "gibbs_energy_of_reaction_kcal_per_mol": 1.9, "log10_k": -1.4}
{"reaction": "CC(=O)c1cccc(C=O)n1 + C#N → CC(=O)c1cccc(C(O)C#N)n1", "delta_h_kcal_per_mol": -11.7, "gibbs_energy_of_reaction_kcal_per_mol": -0.3, "log10_k": 0.2}
{"reaction": "CC(=O)c1cccc(C=O)n1 + OO → CC(=O)c1cccc(C(=O)O)n1 + O", "delta_h_kcal_per_mol": -87.3, "gibbs_energy_of_reaction_kcal_per_mol": -85.5, "log10_k": 62.7}
{"reaction": "CC(=O)c1cccc(C=O)n1 + O → CC(=O)c1cccc(C(O)O)n1", "delta_h_kcal_per_mol": -5.9, "gibbs_energy_of_reaction_kcal_per_mol": 5.5, "log10_k": -4.0}
{"reaction": "CC(=O)c1cccc(C=O)n1 + NO → CC(=O)c1cccc(C=NO)n1 + O", "delta_h_kcal_per_mol": -13.7, "gibbs_energy_of_reaction_kcal_per_mol": -12.4, "log10_k": 9.1}
{"reaction": "CC(=O)c1cccc(CN)n1 + CO → COC(C)(O)c1cccc(CN)n1", "delta_h_kcal_per_mol": -9.3, "gibbs_energy_of_reaction_kcal_per_mol": 4.4, "log10_k": -3.2}
{"reaction": "CC(=O)c1cccc(CN)n1 + ClCl → CC(=O)c1ccc(Cl)c(CN)n1 + Cl", "delta_h_kcal_per_mol": -28.6, "gibbs_energy_of_reaction_kcal_per_mol": -28.2, "log10_k": 20.7}
{"reaction": "CC(=O)c1cccc(CN)n1 + O → CC(O)(O)c1cccc(CN)n1", "delta_h_kcal_per_mol": -4.2, "gibbs_energy_of_reaction_kcal_per_mol": 7.8, "log10_k": -5.7}
{"reaction": "CC(=O)c1cccc(CN)n1 + C → CC + NCc1cccc(C=O)n1", "delta_h_kcal_per_mol": 9.7, "gibbs_energy_of_reaction_kcal_per_mol": 9.1, "log10_k": -6.7}
{"reaction": "CC(=O)c1cccc(CN)n1 + CN → CN=C(C)c1cccc(CN)n1 + O", "delta_h_kcal_per_mol": -1.2, "gibbs_energy_of_reaction_kcal_per_mol": -0.1, "log10_k": 0.1}
{"reaction": "CC(=O)c1cccc(CN)n1 + C#N → CC(O)(C#N)c1cccc(CN)n1", "delta_h_kcal_per_mol": -10.5, "gibbs_energy_of_reaction_kcal_per_mol": 1.4, "log10_k": -1.1}
{"reaction": "CC(=O)c1cccc(CN)n1 + O[N+](=O)[O-] → CC(=O)c1cc([N+](=O)[O-])cc(CN)n1 + O", "delta_h_kcal_per_mol": -27.6, "gibbs_energy_of_reaction_kcal_per_mol": -26.3, "log10_k": 19.3}
{"reaction": "CC(=O)c1cccc(CN)n1 + ClCl → CC(=O)c1nc(CN)ccc1Cl + Cl", "delta_h_kcal_per_mol": -23.4, "gibbs_energy_of_reaction_kcal_per_mol": -22.8, "log10_k": 16.7}
{"reaction": "CC(=O)c1cccc(CO)n1 + CN → CN=C(C)c1cccc(CO)n1 + O", "delta_h_kcal_per_mol": -1.2, "gibbs_energy_of_reaction_kcal_per_mol": -0.2, "log10_k": 0.2}
{"reaction": "CC(=O)c1cccc(CO)n1 + ClCl → CC(=O)c1cccc(C(O)Cl)n1 + Cl", "delta_h_kcal_per_mol": -33.1, "gibbs_energy_of_reaction_kcal_per_mol": -32.1, "log10_k": 23.5}
{"reaction": "CC(=O)c1cccc(CO)n1 + ClCl → CC(=O)c1ccc(Cl)c(CO)n1 + Cl", "delta_h_kcal_per_mol": -28.7, "gibbs_energy_of_reaction_kcal_per_mol": -27.9, "log10_k": 20.5}
{"reaction": "CC(=O)c1cccc(CO)n1 + O[N+](=O)[O-] → CC(=O)c1nc(CO)ccc1[N+](=O)[O-] + O", "delta_h_kcal_per_mol": -20.9, "gibbs_energy_of_reaction_kcal_per_mol": -19.6, "log10_k": 14.3}
{"reaction": "CC(=O)c1cccc(CO)n1 + C → CC + O=Cc1cccc(CO)n1", "delta_h_kcal_per_mol": 10.0, "gibbs_energy_of_reaction_kcal_per_mol": 9.3, "log10_k": -6.8}
{"reaction": "CC(=O)c1cccc(CO)n1 + C#N → CC(O)(C#N)c1cccc(CO)n1", "delta_h_kcal_per_mol": -8.7, "gibbs_energy_of_reaction_kcal_per_mol": 2.8, "log10_k": -2.1}
{"reaction": "CC(=O)c1cccc(CO)n1 → CC(=O)c1cccc(C=O)n1 + [H][H]", "delta_h_kcal_per_mol": 17.5, "gibbs_energy_of_reaction_kcal_per_mol": 8.9, "log10_k": -6.6}
{"reaction": "CC(=O)c1cccc(CO)n1 + ClCl → O=C(CCl)c1cccc(CO)n1 + Cl", "delta_h_kcal_per_mol": -23.9, "gibbs_energy_of_reaction_kcal_per_mol": -23.2, "log10_k": 17.0}
{"reaction": "CC(=O)c1cccc(F)n1 + CN → CN=C(C)c1cccc(F)n1 + O", "delta_h_kcal_per_mol": -1.6, "gibbs_energy_of_reaction_kcal_per_mol": -0.6, "log10_k": 0.4}
{"reaction": "CC(=O)c1cccc(F)n1 + ClCl → O=C(CCl)c1cccc(F)n1 + Cl", "delta_h_kcal_per_mol": -24.0, "gibbs_energy_of_reaction_kcal_per_mol": -23.3, "log10_k": 17.1}
{"reaction": "CC(=O)c1cccc(F)n1 + O → CC(O)(O)c1cccc(F)n1", "delta_h_kcal_per_mol": -4.3, "gibbs_energy_of_reaction_kcal_per_mol": 7.7, "log10_k": -5.6}
{"reaction": "CC(=O)c1cccc(F)n1 + C → CC + O=Cc1cccc(F)n1", "delta_h_kcal_per_mol": 10.2, "gibbs_energy_of_reaction_kcal_per_mol": 9.6, "log10_k": -7.0}
{"reaction": "CC(=O)c1cccc(F)n1 + ClCl → CC(=O)c1ccc(Cl)c(F)n1 + Cl", "delta_h_kcal_per_mol": -25.9, "gibbs_energy_of_reaction_kcal_per_mol": -25.4, "log10_k": 18.6}
{"reaction": "CC(=O)c1cccc(F)n1 + O[N+](=O)[O-] → CC(=O)c1ccc([N+](=O)[O-])c(F)n1 + O", "delta_h_kcal_per_mol": -20.8, "gibbs_energy_of_reaction_kcal_per_mol": -19.5, "log10_k": 14.3}
{"reaction": "CC(=O)c1cccc(F)n1 + NO → CC(=NO)c1cccc(F)n1 + O", "delta_h_kcal_per_mol": -11.2, "gibbs_energy_of_reaction_kcal_per_mol": -9.7, "log10_k": 7.1}
{"reaction": "CC(=O)c1cccc(N)n1 + C#N → CC(O)(C#N)c1cccc(N)n1", "delta_h_kcal_per_mol": -10.4, "gibbs_energy_of_reaction_kcal_per_mol": 1.5, "log10_k": -1.1}
{"reaction": "CC(=O)c1cccc(N)n1 + NO → CC(=NO)c1cccc(N)n1 + O", "delta_h_kcal_per_mol": -10.6, "gibbs_energy_of_reaction_kcal_per_mol": -9.1, "log10_k": 6.7}
{"reaction": "CC(=O)c1cccc(N)n1 + O[N+](=O)[O-] → CC(=O)c1nc(N)ccc1[N+](=O)[O-] + O", "delta_h_kcal_per_mol": -23.7, "gibbs_energy_of_reaction_kcal_per_mol": -22.3, "log10_k": 16.3}
{"reaction": "CC(=O)c1cccc(N)n1 + ClCl → CC(=O)c1nc(N)ccc1Cl + Cl", "delta_h_kcal_per_mol": -22.9, "gibbs_energy_of_reaction_kcal_per_mol": -22.4, "log10_k": 16.4}
{"reaction": "CC(=O)c1cccc(N)n1 + CN → CN=C(C)c1cccc(N)n1 + O", "delta_h_kcal_per_mol": 2.0, "gibbs_energy_of_reaction_kcal_per_mol": 3.6, "log10_k": -2.6}
{"reaction": "CC(=O)c1cccc(N)n1 + O → CC(O)(O)c1cccc(N)n1", "delta_h_kcal_per_mol": -4.6, "gibbs_energy_of_reaction_kcal_per_mol": 7.5, "log10_k": -5.5}
{"reaction": "CC(=O)c1cccc(N)n1 + CO → COC(C)(O)c1cccc(N)n1", "delta_h_kcal_per_mol": -9.0, "gibbs_energy_of_reaction_kcal_per_mol": 4.6, "log10_k": -3.3}